# Calculated geometry and vibrations (gas phase, Å, at the energy minimum)

## CC/C=C\c1scc(S(=O)(=O)Nc2nnon2)c1/C=C/[N+](=O)[O-], C11H11N5O5S2

34
CC/C=C\c1scc(S(=O)(=O)Nc2nnon2)c1/C=C/[N+](=O)[O-]
C -0.477 0.900 -2.119
H 2.123 0.720 -3.833
O -3.853 1.587 1.864
O -0.690 -4.097 1.691
O -2.907 3.431 1.210
N -2.991 2.209 1.262
C 0.621 -1.709 3.166
H 0.099 2.420 -3.394
N 2.266 -0.837 4.167
C -1.014 -0.677 -0.196
C 0.448 1.561 -2.829
C 2.724 2.582 -2.940
H -1.218 2.132 0.114
H 2.555 3.158 -2.032
H 3.789 2.374 -3.018
C 0.309 -2.585 -0.527
S 0.779 -1.568 -1.804
S -1.290 -2.814 1.638
C 1.917 1.287 -2.920
H 2.241 0.661 -2.087
C -0.658 -1.997 0.235
O -2.696 -2.621 1.726
H -1.367 -1.298 3.351
C -2.000 0.147 0.493
C -0.294 -0.307 -1.319
H 2.439 3.202 -3.789
N 1.009 -0.829 4.156
N -0.707 -1.919 2.908
H -2.802 -0.355 1.019
O 2.709 -1.705 3.200
N 1.630 -2.258 2.560
H 0.758 -3.550 -0.365
C -1.959 1.479 0.543
H -1.494 1.276 -2.130

Vibrational wavenumbers, cm⁻¹: 12, 12, 22, 38, 41, 56, 68, 72, 102, 106, 127, 144, 164, 181, 211, 233, 245, 276, 278, 287, 310, 318, 330, 340, 368, 422, 446, 462, 520, 542, 560, 584, 608, 639, 661, 677, 680, 728, 752, 755, 769, 775, 802, 809, 810, 865, 878, 890, 898, 913, 938, 994, 995, 1019, 1042, 1052, 1055, 1101, 1106, 1123, 1167, 1202, 1225, 1257, 1261, 1288, 1304, 1308, 1347, 1380, 1397, 1411, 1417, 1425, 1446, 1480, 1488, 1508, 1512, 1517, 1546, 1588, 1640, 1684, 1690, 3024, 3043, 3081, 3119, 3128, 3144, 3164, 3188, 3257, 3262, 3606
Zero-point energy: 614.4 kJ/mol
Entropy at 298.15 K (vibrations below 60 cm^-1 counted as 60): 661.1 J/(mol K)
Rotational constants (GHz): 0.232, 0.174, 0.142

## CC/C=C\c1scc(S(=O)(=O)Nc2nnon2)c1/C=C\[N+](=O)[O-], C11H11N5O5S2

34
CC/C=C\c1scc(S(=O)(=O)Nc2nnon2)c1/C=C\[N+](=O)[O-]
C -0.411 -3.641 -2.963
O -3.125 2.340 1.824
C -1.483 1.139 0.269
H 1.576 -1.885 1.838
O -2.510 -0.017 2.349
H 1.770 0.220 -2.548
N 1.624 4.014 2.746
H -1.138 -4.374 -2.619
O 2.148 1.000 0.705
N 1.114 2.947 3.169
S -0.814 1.718 -2.100
C -0.497 0.167 -0.087
H 1.858 -2.115 -2.832
C -0.016 -0.874 0.833
C -0.005 -2.703 -1.828
N -0.358 3.800 1.728
H -0.883 -2.189 -1.437
H -0.454 0.973 3.283
H -2.409 2.892 -0.655
C -0.047 0.355 -1.372
C 0.981 -0.382 -2.113
H 0.412 -3.293 -1.007
N -0.911 1.739 2.810
N 2.343 -0.202 0.819
H -0.751 -1.567 1.223
O 0.757 4.588 1.846
C 1.015 -1.710 -2.282
C 1.240 -1.060 1.232
C -1.739 2.052 -0.714
C -0.106 2.819 2.541
O 3.410 -0.769 0.629
H 0.453 -4.179 -3.351
H -0.855 -3.081 -3.785
S -2.188 1.277 1.849

Vibrational wavenumbers, cm⁻¹: 13, 19, 29, 36, 50, 53, 66, 84, 91, 104, 119, 144, 151, 180, 209, 236, 264, 285, 295, 310, 320, 338, 358, 376, 406, 436, 446, 475, 532, 539, 560, 587, 597, 616, 640, 664, 676, 718, 752, 761, 772, 791, 800, 808, 812, 841, 870, 887, 894, 927, 937, 966, 970, 992, 1022, 1044, 1052, 1099, 1106, 1128, 1149, 1191, 1203, 1233, 1259, 1268, 1299, 1342, 1356, 1392, 1398, 1416, 1422, 1440, 1443, 1485, 1490, 1508, 1513, 1515, 1569, 1590, 1641, 1689, 1696, 3024, 3042, 3081, 3119, 3125, 3145, 3167, 3173, 3247, 3262, 3598
Zero-point energy: 614.6 kJ/mol
Entropy at 298.15 K (vibrations below 60 cm^-1 counted as 60): 656.1 J/(mol K)
Rotational constants (GHz): 0.337, 0.186, 0.162